**Calculated conformers (isolated molecules, atoms numbered as in the SMILES, hydrogens last, from a machine-learned potential, ±0.004 eV)**

**CO[C@H]1[C@@H](NC(=O)Nc2c[nH]cn2)C[C@@H]1OC(F)(F)F**

conformer: shape | ΔE (eV)
1: C1-O2-C3-C4 -174°; C3-C4-N5-C6 173°; C4-N5-C6-O7 -6°; N5-C6-N8-C9 -4°; C6-N8-C9-C10 179°; hydrogen bond N5-H···N13 1.97 Å | 0.000
2: C1-O2-C3-C4 86°; C3-C4-N5-C6 -177°; C4-N5-C6-O7 -9°; N5-C6-N8-C9 177°; C6-N8-C9-C10 4° | 0.007
3: C1-O2-C3-C4 180°; C3-C4-N5-C6 -115°; C4-N5-C6-O7 -14°; N5-C6-N8-C9 177°; C6-N8-C9-C10 2° | 0.076
4: C1-O2-C3-C4 94°; C3-C4-N5-C6 -106°; C4-N5-C6-O7 -9°; N5-C6-N8-C9 4°; C6-N8-C9-C10 165°; hydrogen bond N5-H···N13 1.95 Å | 0.096
5: C1-O2-C3-C4 -179°; C3-C4-N5-C6 -98°; C4-N5-C6-O7 -14°; N5-C6-N8-C9 178°; C6-N8-C9-C10 4° | 0.101

**CO[C@H]1[C@H](NC(C)=O)NC[C@@H]1C(F)F**

1: C1-O2-C3-C4 83°; C3-C4-N5-C6 72°; C4-N5-C6-C7 174°; C10-C11-C12-F13 59° | 0.000
2: C1-O2-C3-C4 82°; C3-C4-N5-C6 86°; C4-N5-C6-C7 179°; C10-C11-C12-F13 179° | 0.037
3: C1-O2-C3-C4 169°; C3-C4-N5-C6 -176°; C4-N5-C6-C7 176°; C10-C11-C12-F13 -66° | 0.053
4: C1-O2-C3-C4 80°; C3-C4-N5-C6 83°; C4-N5-C6-C7 -176°; C10-C11-C12-F13 57° | 0.070
5: C1-O2-C3-C4 166°; C3-C4-N5-C6 -66°; C4-N5-C6-C7 -180°; C10-C11-C12-F13 -57°; hydrogen bond N9-H···O8 2.25 Å | 0.114

**CO[C@H]1[C@@H](NC(C)=O)NC[C@@H]1C(F)F**

1: C1-O2-C3-C4 77°; C3-C4-N5-C6 175°; C4-N5-C6-C7 179°; C10-C11-C12-F13 -173° | 0.000
2: C1-O2-C3-C4 80°; C3-C4-N5-C6 -107°; C4-N5-C6-C7 -173°; C10-C11-C12-F13 62° | 0.108
3: C1-O2-C3-C4 165°; C3-C4-N5-C6 -73°; C4-N5-C6-C7 168°; C10-C11-C12-F13 177° | 0.165
4: C1-O2-C3-C4 170°; C3-C4-N5-C6 -78°; C4-N5-C6-C7 173°; C10-C11-C12-F13 57° | 0.171
5: C1-O2-C3-C4 167°; C3-C4-N5-C6 -164°; C4-N5-C6-C7 9°; C10-C11-C12-F13 -66° | 0.176

**CO[C@H]1[C@H](NCc2csnn2)NC[C@H]([P@](C)CSC)[C@H]1F**

1: C1-O2-C3-C4 147°; C3-C4-N5-C6 71°; C4-N5-C6-C7 -93°; N5-C6-C7-C8 -47°; C13-C14-P15-C16 -92°; O2 on C3 axial; N5 on C4 axial; P15 on C14 equatorial; F21 on C20 equatorial | 0.000
2: C1-O2-C3-C4 142°; C3-C4-N5-C6 65°; C4-N5-C6-C7 51°; N5-C6-C7-C8 89°; C13-C14-P15-C16 -92°; O2 on C3 axial; N5 on C4 axial; P15 on C14 equatorial; F21 on C20 equatorial | 0.004
3: C1-O2-C3-C4 169°; C3-C4-N5-C6 172°; C4-N5-C6-C7 97°; N5-C6-C7-C8 23°; C13-C14-P15-C16 -178°; O2 on C3 equatorial; N5 on C4 equatorial; P15 on C14 axial; F21 on C20 axial | 0.074
4: C1-O2-C3-C4 148°; C3-C4-N5-C6 71°; C4-N5-C6-C7 -93°; N5-C6-C7-C8 -51°; C13-C14-P15-C16 52°; O2 on C3 axial; N5 on C4 axial; P15 on C14 equatorial; F21 on C20 equatorial | 0.083
5: C1-O2-C3-C4 175°; C3-C4-N5-C6 -33°; C4-N5-C6-C7 -59°; N5-C6-C7-C8 133°; C13-C14-P15-C16 158°; O2 on C3 equatorial; N5 on C4 equatorial; P15 on C14 axial; F21 on C20 axial | 0.194

**CO[C@H]1[C@H](NCc2csnn2)NC[C@H]([P@@](C)CSC)[C@H]1F**

1: C1-O2-C3-C4 170°; C3-C4-N5-C6 89°; C4-N5-C6-C7 81°; N5-C6-C7-C8 24°; C13-C14-P15-C16 61°; O2 on C3 equatorial; N5 on C4 equatorial; P15 on C14 axial; F21 on C20 axial | 0.000
2: C1-O2-C3-C4 169°; C3-C4-N5-C6 72°; C4-N5-C6-C7 59°; N5-C6-C7-C8 -94°; C13-C14-P15-C16 -22°; O2 on C3 equatorial; N5 on C4 equatorial; P15 on C14 axial; F21 on C20 axial | 0.029
3: C1-O2-C3-C4 173°; C3-C4-N5-C6 81°; C4-N5-C6-C7 168°; N5-C6-C7-C8 101°; C13-C14-P15-C16 58°; O2 on C3 equatorial; N5 on C4 equatorial; P15 on C14 axial; F21 on C20 axial | 0.079
4: C1-O2-C3-C4 169°; C3-C4-N5-C6 161°; C4-N5-C6-C7 -64°; N5-C6-C7-C8 108°; C13-C14-P15-C16 42°; O2 on C3 equatorial; N5 on C4 equatorial; P15 on C14 axial; F21 on C20 axial | 0.087
5: C1-O2-C3-C4 150°; C3-C4-N5-C6 66°; C4-N5-C6-C7 -176°; N5-C6-C7-C8 18°; C13-C14-P15-C16 58° | 0.140

**CO[C@H]1[C@H](NCc2csnn2)NC[C@@H]([P@](C)CSC)[C@@H]1F**

1: C1-O2-C3-C4 149°; C3-C4-N5-C6 165°; C4-N5-C6-C7 -177°; N5-C6-C7-C8 -118°; C13-C14-P15-C16 -58°; O2 on C3 equatorial; N5 on C4 equatorial; P15 on C14 equatorial; F21 on C20 equatorial | 0.000
2: C1-O2-C3-C4 145°; C3-C4-N5-C6 70°; C4-N5-C6-C7 60°; N5-C6-C7-C8 -98°; C13-C14-P15-C16 -158°; O2 on C3 equatorial; N5 on C4 equatorial; P15 on C14 equatorial; F21 on C20 equatorial | 0.130
3: C1-O2-C3-C4 151°; C3-C4-N5-C6 178°; C4-N5-C6-C7 -46°; N5-C6-C7-C8 -86°; C13-C14-P15-C16 41°; O2 on C3 equatorial; N5 on C4 equatorial; P15 on C14 equatorial; F21 on C20 equatorial | 0.145
4: C1-O2-C3-C4 150°; C3-C4-N5-C6 166°; C4-N5-C6-C7 179°; N5-C6-C7-C8 96°; C13-C14-P15-C16 -161°; O2 on C3 equatorial; N5 on C4 equatorial; P15 on C14 equatorial; F21 on C20 equatorial | 0.148
5: C1-O2-C3-C4 151°; C3-C4-N5-C6 169°; C4-N5-C6-C7 103°; N5-C6-C7-C8 -92°; C13-C14-P15-C16 -88°; O2 on C3 equatorial; N5 on C4 equatorial; P15 on C14 equatorial; F21 on C20 equatorial | 0.177